**Bonds broken and formed, calculated (isolated molecules, 298.15 K, bond dissociation enthalpies in kcal/mol, ±0.5 kcal/mol)**

Fc1snnc1C(F)F + F (hydrogen fluoride) -> FF (fluorine) + FC(F)c1csnn1; broken F-C in Fc1snnc1C(F)F 121.5, F-H in F (hydrogen fluoride) 136.3; formed F-F in FF (fluorine) 38.3, C-H in FC(F)c1csnn1 120.0; ΔH 257.8 - 158.3 = 99.5 kcal/mol

NCC=NCS + S (hydrogen sulfide) -> NS + CC=NCS; broken N-C in NCC=NCS 74.7, S-H in S (hydrogen sulfide) 90.9; formed N-S in NS 66.6, C-H in CC=NCS 90.8; ΔH 165.6 - 157.4 = 8.2 kcal/mol

CN(C)C1CCNC1 + F (hydrogen fluoride) -> CN(C)C1CCN(F)C1 + [H][H] (hydrogen); broken N-H in CN(C)C1CCNC1 91.6, F-H in F (hydrogen fluoride) 136.3; formed N-F in CN(C)C1CCN(F)C1 68.9, H-H in [H][H] (hydrogen) 104.1; ΔH 227.9 - 173.0 = 54.9 kcal/mol

NCCS(=O)(=O)O + CCl (chloromethane) -> C (methane) + NC(Cl)CS(=O)(=O)O; broken H-C in NCCS(=O)(=O)O 94.2, C-Cl in CCl (chloromethane) 83.6; formed H-C in C (methane) 104.7, C-Cl in NC(Cl)CS(=O)(=O)O 80.4; ΔH 177.8 - 185.1 = -7.3 kcal/mol

CC=CC=N + OO (hydrogen peroxide) -> N=CO + CC=CO; broken C-C in CC=CC=N 104.2, O-O in OO (hydrogen peroxide) 50.1; formed C-O in N=CO 108.2, C-O in CC=CO 108.8; ΔH 154.3 - 217.0 = -62.7 kcal/mol